## Isomers (computed, isolated molecules, 298.15 K)

### C9H14N2O7 (±1.2 kJ/mol)

isomer	enthalpy above the lowest of these (kJ/mol)
CCO/C(=N\O)N1CO[C@H](C(=O)O)C[C@@H]1C(=O)O	18.5
CCO/C(=N/O)N1CO[C@H](C(=O)O)C[C@@H]1C(=O)O	18.5
CCO/C(=N\O)N1CO[C@H](C(=O)O)C[C@H]1C(=O)O	6.3
CCO/C(=N/O)N1CO[C@H](C(=O)O)C[C@H]1C(=O)O	0.0

### C13H20N4O5S2 (±4 kJ/mol)

isomer	enthalpy above the lowest of these (kJ/mol)
COC(=O)[C@]1(Cc2nc(S(C)(=O)=O)nnc2N(C)C)C[C@H]1SCO	328.0
NS(=O)(=O)CC(=O)Nc1nnoc1CO[C@H]1SCC[C@@H]2CCC[C@H]21	214.4
CC(=O)N[C@H]1CCC[C@H](S(=O)(=O)Nc2cnccc2S(N)(=O)=O)C1	0.0

### C7H13NO (±1.7 kJ/mol)

isomer	enthalpy above the lowest of these (kJ/mol)
CN(/C=C\O)CC1CC1	274.8
C=CN[C@H](C=C)CCO	230.7
CN1CCC(C=O)CC1	135.3
CCC/C=C\NC(C)=O	81.1
CC[C@H]1CC[C@H](N)C1=O	79.9
NCC1CCC(=O)CC1	78.8
CCN1CCCCC1=O	41.0
carbamoylcyclohexane, NC(=O)C1CCCCC1	0.0

### C2H3FOS (±0.6 kJ/mol)

isomer	enthalpy above the lowest of these (kJ/mol)
F[C@H]1O[C@@H]1S	0.4
F[C@H]1O[C@H]1S	0.0

### C8H18NP (±0.8 kJ/mol)

isomer	enthalpy above the lowest of these (kJ/mol)
CP(C)[C@H]1CCC[C@H](N)C1	3.3
CP(C)[C@H]1CCC[C@@H](N)C1	0.0

### C10H17N3O6S (±1.3 kJ/mol)

isomer	enthalpy above the lowest of these (kJ/mol)
NC(=O)[C@]1(CS(N)(=O)=O)C[C@H]2OCC[C@]2(C(=O)O)CN1	19.9
NC(=O)[C@]1(CS(N)(=O)=O)C[C@@H]2OCC[C@@]2(C(=O)O)CN1	17.0
NC(=O)[C@]1(CS(N)(=O)=O)C[C@@H]2OCC[C@]2(C(=O)O)CN1	6.6
NC(=O)[C@]1(CS(N)(=O)=O)C[C@H]2OCC[C@@]2(C(=O)O)CN1	0.0

### C13H14FN5O2 (±4 kJ/mol)

isomer	enthalpy above the lowest of these (kJ/mol)
CC(C)(C)c1cc(/N=N/c2ncc([N+](=O)[O-])[nH]2)ccc1F	350.4
CC(=O)N(C)Cc1cc(F)c2nc(C(=O)NN)cnc2c1	0.0

### C6H4N4O3S (±3 kJ/mol)

isomer	enthalpy above the lowest of these (kJ/mol)
O=S(=O)(c1cnoc1)c1ccnnn1	239.3
O=S(=O)(c1ccnnc1)c1conn1	195.4
C=C[C@](O)(C#N)OC(=O)c1nnsn1	0.0